Enthalpies of isomers (computed, gas phase, 298.15 K, machine-learned potential, ±0.3 kcal/mol)

**C10H5Cl2F3N4O3S2**

{"isomer": "NS(=O)(=O)c1c(OC(F)(F)F)ccc(Cl)c1/N=C\\c1nsnc1Cl", "relative_enthalpy_kcal_per_mol": 0.7}
{"isomer": "NS(=O)(=O)c1c(OC(F)(F)F)ccc(Cl)c1/N=C/c1nsnc1Cl", "relative_enthalpy_kcal_per_mol": 0.0}

**C6H11ClS**

{"isomer": "S[C@@H]1CC[C@H](Cl)CC1", "relative_enthalpy_kcal_per_mol": 0.0}
{"isomer": "S[C@@H]1CC[C@@H](Cl)CC1", "relative_enthalpy_kcal_per_mol": 0.0}

**C7H10O4**

{"isomer": "C[C@H](O)/C=C/C(=O)CC(=O)O", "relative_enthalpy_kcal_per_mol": 0.0}
{"isomer": "C[C@H](O)/C=C\\C(=O)CC(=O)O", "relative_enthalpy_kcal_per_mol": 1.2}

**C12H15BrClF2N3S**

{"isomer": "CC(C)[C@]1(Cl)C[C@@H](Cc2nnc(Br)c(F)c2F)NCS1", "relative_enthalpy_kcal_per_mol": 3.7}
{"isomer": "CC(C)[C@]1(Cl)C[C@H](Cc2nnc(Br)c(F)c2F)NCS1", "relative_enthalpy_kcal_per_mol": 0.0}

**C12H18N4O2S**

{"isomer": "O=S(=O)(N[C@]12CCN[C@@H]1CNCN2)c1ccccc1", "relative_enthalpy_kcal_per_mol": 3.2}
{"isomer": "O=S(=O)(N[C@]12CCN[C@H]1CNCN2)c1ccccc1", "relative_enthalpy_kcal_per_mol": 0.0}

**C11H11ClS2**

{"isomer": "C=C[C@H](S/C=C/S)c1ccc(Cl)cc1", "relative_enthalpy_kcal_per_mol": 1.7}
{"isomer": "C=C[C@H](S/C=C\\S)c1ccc(Cl)cc1", "relative_enthalpy_kcal_per_mol": 0.0}